Vibrations, computed (isolated molecules, harmonic):

N#CCC/N=C\c1ccc(C#N)cc1, C11H9N3:

Harmonic vibrations (cm^-1): 21, 41, 63, 77, 138, 139, 192, 202, 287, 334, 365, 400, 402, 431, 504, 547, 549, 590, 623, 656, 706, 775, 824, 843, 854, 859, 898, 927, 981, 993, 1021, 1041, 1044, 1097, 1128, 1199, 1215, 1230, 1244, 1262, 1301, 1338, 1360, 1382, 1401, 1434, 1470, 1510, 1544, 1602, 1657, 1698, 2282, 2297, 3041, 3074, 3105, 3110, 3128, 3188, 3199, 3212, 3215
Zero-point energy: 110.4 kcal/mol
Entropy at 298.15 K (vibrations below 60 cm^-1 counted as 60): 471.0 J/(mol K)
Rotational constants (GHz): 1.399, 0.385, 0.348

O=C(Cc1nc(S(=O)(=O)c2ccnnc2)n[nH]1)c1ncsn1, C10H7N7O3S2:

Harmonic vibrations (cm^-1): 10, 13, 30, 37, 41, 62, 68, 131, 142, 168, 171, 176, 222, 261, 304, 310, 333, 361, 369, 395, 459, 479, 483, 495, 527, 568, 640, 660, 661, 667, 721, 732, 740, 760, 767, 773, 804, 845, 862, 872, 884, 948, 950, 957, 997, 1002, 1006, 1050, 1067, 1069, 1110, 1143, 1158, 1169, 1206, 1218, 1256, 1291, 1307, 1326, 1346, 1371, 1373, 1412, 1421, 1434, 1450, 1472, 1482, 1485, 1585, 1592, 1610, 1766, 3064, 3098, 3199, 3211, 3216, 3235, 3622
Zero-point energy: 118.2 kcal/mol
Entropy at 298.15 K (vibrations below 60 cm^-1 counted as 60): 597.1 J/(mol K)
Rotational constants (GHz): 0.536, 0.095, 0.088

C[C@@H]1CCN[C@@H](C(=O)N/C=N/[C@@H]2CCN[C@H]3SCC[C@@H]23)CC1, C16H28N4OS:

Harmonic vibrations (cm^-1): 16, 17, 35, 38, 51, 79, 100, 111, 140, 165, 175, 191, 208, 237, 267, 277, 288, 295, 316, 324, 337, 359, 376, 390, 397, 447, 458, 476, 501, 534, 556, 591, 601, 610, 618, 686, 709, 717, 738, 780, 796, 803, 818, 840, 865, 874, 877, 891, 909, 924, 946, 952, 961, 985, 992, 1006, 1011, 1019, 1034, 1041, 1046, 1056, 1080, 1094, 1098, 1105, 1130, 1134, 1150, 1168, 1173, 1185, 1200, 1204, 1225, 1228, 1231, 1232, 1244, 1263, 1270, 1296, 1304, 1308, 1330, 1334, 1335, 1343, 1347, 1368, 1370, 1376, 1378, 1382, 1383, 1396, 1399, 1404, 1407, 1412, 1420, 1471, 1480, 1482, 1484, 1490, 1496, 1503, 1504, 1507, 1508, 1517, 1520, 1521, 1721, 1766, 2963, 2983, 3005, 3009, 3010, 3014, 3028, 3034, 3038, 3040, 3048, 3056, 3058, 3060, 3070, 3073, 3082, 3088, 3097, 3106, 3108, 3110, 3112, 3114, 3132, 3491, 3540, 3580
Zero-point energy: 278.2 kcal/mol
Entropy at 298.15 K (vibrations below 60 cm^-1 counted as 60): 632.1 J/(mol K)
Rotational constants (GHz): 0.671, 0.081, 0.080

C#C[C@@H]1OC[C@@]([C@@H](O)CC)(S(C)(=O)=O)CCN1C(=O)c1nncs1, C14H19N3O5S2:

Harmonic vibrations (cm^-1): 21, 38, 51, 63, 78, 87, 97, 109, 113, 130, 168, 176, 197, 206, 227, 237, 241, 260, 264, 284, 291, 297, 312, 314, 351, 365, 372, 394, 418, 446, 463, 490, 503, 513, 536, 555, 587, 616, 626, 630, 644, 663, 678, 684, 689, 731, 752, 768, 789, 800, 817, 844, 876, 909, 927, 930, 952, 975, 983, 992, 1013, 1026, 1041, 1060, 1071, 1084, 1088, 1121, 1138, 1149, 1169, 1189, 1206, 1242, 1254, 1282, 1285, 1319, 1330, 1334, 1346, 1351, 1356, 1358, 1381, 1394, 1395, 1411, 1417, 1423, 1427, 1450, 1452, 1460, 1474, 1486, 1495, 1496, 1503, 1511, 1518, 1525, 1704, 2175, 2961, 3041, 3044, 3048, 3062, 3072, 3078, 3093, 3099, 3114, 3115, 3144, 3151, 3160, 3163, 3188, 3242, 3458, 3726
Zero-point energy: 210.7 kcal/mol
Entropy at 298.15 K (vibrations below 60 cm^-1 counted as 60): 665.9 J/(mol K)
Rotational constants (GHz): 0.314, 0.170, 0.146

C#C[C@@H]1OC[C@]([C@@H](O)CC)(S(C)(=O)=O)CCN1C(=O)c1nncs1, C14H19N3O5S2:

Harmonic vibrations (cm^-1): 24, 27, 38, 60, 68, 80, 84, 99, 114, 130, 158, 160, 192, 200, 208, 227, 240, 248, 256, 271, 289, 297, 307, 327, 351, 359, 378, 415, 427, 439, 452, 488, 498, 516, 534, 542, 548, 559, 609, 629, 642, 666, 671, 681, 689, 752, 763, 779, 790, 792, 842, 845, 874, 899, 909, 923, 967, 972, 975, 992, 1006, 1026, 1036, 1053, 1071, 1088, 1122, 1131, 1140, 1152, 1160, 1189, 1202, 1238, 1254, 1277, 1289, 1302, 1305, 1334, 1339, 1355, 1362, 1372, 1376, 1395, 1398, 1408, 1411, 1416, 1422, 1452, 1455, 1457, 1469, 1483, 1496, 1500, 1505, 1514, 1516, 1523, 1694, 2185, 3026, 3035, 3049, 3054, 3059, 3076, 3086, 3094, 3102, 3114, 3130, 3133, 3136, 3161, 3185, 3192, 3245, 3459, 3738
Zero-point energy: 210.5 kcal/mol
Entropy at 298.15 K (vibrations below 60 cm^-1 counted as 60): 674.2 J/(mol K)
Rotational constants (GHz): 0.313, 0.174, 0.136

C#C[C@@H]1OC[C@]([C@H](O)CC)(S(C)(=O)=O)CCN1C(=O)c1nncs1, C14H19N3O5S2:

Harmonic vibrations (cm^-1): 16, 37, 45, 55, 65, 73, 81, 94, 129, 139, 154, 165, 189, 202, 228, 243, 250, 257, 269, 276, 285, 287, 296, 302, 339, 357, 372, 391, 428, 437, 452, 478, 502, 518, 523, 557, 565, 570, 601, 621, 631, 667, 677, 680, 704, 728, 754, 774, 790, 796, 846, 848, 876, 891, 923, 926, 974, 981, 987, 1003, 1013, 1028, 1034, 1060, 1073, 1077, 1123, 1129, 1139, 1146, 1158, 1179, 1212, 1239, 1254, 1269, 1281, 1312, 1315, 1338, 1347, 1349, 1356, 1364, 1379, 1391, 1404, 1412, 1417, 1419, 1426, 1441, 1457, 1460, 1479, 1481, 1496, 1502, 1506, 1514, 1516, 1522, 1687, 2188, 3012, 3038, 3042, 3053, 3062, 3068, 3076, 3101, 3106, 3116, 3122, 3124, 3136, 3166, 3171, 3192, 3243, 3461, 3752
Zero-point energy: 210.5 kcal/mol
Entropy at 298.15 K (vibrations below 60 cm^-1 counted as 60): 675.3 J/(mol K)
Rotational constants (GHz): 0.311, 0.152, 0.118